## Calculated enthalpies of isomers (gas phase, 298.15 K, from a machine-learned potential, ±1.1 kJ/mol)

### C13H15NO2

| isomer | ΔH relative to the lowest isomer listed (kJ/mol) |
| --- | --- |
| C=C[C@@H](C[C@H](C=C)c1ccncc1)C(=O)O | 0 |
| C=C[C@H](C[C@H](C=C)C(=O)O)c1ccncc1 | 1 |

### C12H16N2O2

| isomer | ΔH relative to the lowest isomer listed (kJ/mol) |
| --- | --- |
| C/N=C(/CNC(C)=O)c1ccc(OC)cc1 | 0 |
| C/N=C(\CNC(C)=O)c1ccc(OC)cc1 | 10 |

### C11H18

| isomer | ΔH relative to the lowest isomer listed (kJ/mol) |
| --- | --- |
| C/C(=C\C1CCC1)C1CCC1 | 0 |
| C/C(=C/C1CCC1)C1CCC1 | 5 |

### C11H22O3S

| isomer | ΔH relative to the lowest isomer listed (kJ/mol) |
| --- | --- |
| CC[C@@H](C)[C@@H]1CO[C@@H](S(C)(=O)=O)C[C@H]1C | 0 |
| CC[C@@H](C)[C@@H]1CO[C@H](S(C)(=O)=O)C[C@H]1C | 8 |
| CC[C@@H](C)[C@@H]1CO[C@H](S(C)(=O)=O)C[C@@H]1C | 13 |